Reaction thermochemistry, calculated (isolated molecules, 298.15 K, ±2 to 5 kJ/mol)

reaction	type	heat of reaction (kJ/mol)	ΔG (kJ/mol)	log10 K
CC(=O)C(N)C(=O)NCN(C)C + [H][H] (hydrogen) ⇌ CC(O)C(N)C(=O)NCN(C)C	hydrogenation of the C=O bond	-60	-20	3.6
CC(=O)C(N)C(=O)NCN(C)C + O (water) ⇌ CN(C)CNC(=O)C(N)C(C)(O)O	hydration of the carbonyl group	-20	33	-5.7
c1coc(-c2ccon2)c1 + O[N+](=O)[O-] (nitric acid) ⇌ O=[N+]([O-])c1ccoc1-c1ccon1 + O (water)	nitration of the aromatic ring with nitric acid	-99	-91	16.0
c1coc(-c2ccon2)c1 + ClCl (chlorine) ⇌ Clc1cc(-c2ccco2)no1 + Cl (hydrogen chloride)	chlorination of the aromatic ring	-108	-106	18.6
C#Cc1cccc(C(=O)c2ncccc2C(C)(C)C)c1 + O[N+](=O)[O-] (nitric acid) ⇌ C#Cc1cccc(C(=O)c2nc([N+](=O)[O-])ccc2C(C)(C)C)c1 + O (water)	nitration of the aromatic ring with nitric acid	-119	-113	19.8
C#Cc1cccc(C(=O)c2ncccc2C(C)(C)C)c1 + ClCl (chlorine) ⇌ C#Cc1cccc(C(=O)c2nc(Cl)ccc2C(C)(C)C)c1 + Cl (hydrogen chloride)	chlorination of the aromatic ring	-128	-125	21.9
O=C(Cc1ccc(F)cc1)CC(O)c1cccs1 + ClCl (chlorine) ⇌ O=C(Cc1ccc(F)cc1)CC(O)c1cc(Cl)cs1 + Cl (hydrogen chloride)	chlorination of the aromatic ring	-119	-116	20.3
O=C(Cc1ccc(F)cc1)CC(O)c1cccs1 ⇌ O=C(CC(=O)c1cccs1)Cc1ccc(F)cc1 + [H][H] (hydrogen)	loss of hydrogen from the alcohol	58	18	-3.1
Cc1ccc(CC(=O)ON=CO)cc1 + O[N+](=O)[O-] (nitric acid) ⇌ Cc1ccc(CC(=O)ON=CO)c([N+](=O)[O-])c1 + O (water)	nitration of the aromatic ring with nitric acid	-129	-118	20.6
Cc1ccc(CC(=O)ON=CO)cc1 + ClCl (chlorine) ⇌ Cc1ccc(C(Cl)C(=O)ON=CO)cc1 + Cl (hydrogen chloride)	chlorination of a saturated carbon	-104	-102	17.9
CC(=O)CC(=O)CC(O)C(F)(F)F + ClCl (chlorine) ⇌ CC(=O)C(Cl)C(=O)CC(O)C(F)(F)F + Cl (hydrogen chloride)	chlorination of a saturated carbon	-103	-100	17.5
CC(=O)CC(=O)CC(O)C(F)(F)F + NO (hydroxylamine) ⇌ CC(CC(=O)CC(O)C(F)(F)F)=NO + O (water)	oxime formation	-48	-39	6.9
C=NCCOC + ClCl (chlorine) ⇌ C=NCCOCCl + Cl (hydrogen chloride)	chlorination of a saturated carbon	-134	-131	22.9
C=NCCOC + ClCl (chlorine) ⇌ C=NCC(Cl)OC + Cl (hydrogen chloride)	chlorination of a saturated carbon	-143	-140	24.5
COc1cc(C(C)C)on1 + C (methane) ⇌ CC (ethane) + CCc1cc(OC)no1	exchange of groups with methane	17	12	-2.1
COc1cc(C(C)C)on1 + O[N+](=O)[O-] (nitric acid) ⇌ COc1noc(C(C)C)c1[N+](=O)[O-] + O (water)	nitration of the aromatic ring with nitric acid	-100	-93	16.2
CCC1C(=O)OCC1C(=O)OC + ClCl (chlorine) ⇌ COC(=O)C1COC(=O)C1C(C)Cl + Cl (hydrogen chloride)	chlorination of a saturated carbon	-125	-122	21.3
CCC1C(=O)OCC1C(=O)OC + ClCl (chlorine) ⇌ CCC1C(=O)OCC1(Cl)C(=O)OC + Cl (hydrogen chloride)	chlorination of a saturated carbon	-108	-103	18.1
C#Cc1cc(OC(C)=O)no1 + O (water) ⇌ C#Cc1cc(O)no1 + CC(=O)O (acetic acid)	hydrolysis of the C(=O)-O bond	-23	-27	4.8
C#Cc1cc(OC(C)=O)no1 + C (methane) ⇌ C#Cc1cc(OC=O)no1 + CC (ethane)	exchange of groups with methane	45	44	-7.7
CS(=O)C(=CC(N)=O)C1CC1 + C=CC=C (1,3-butadiene) ⇌ CS(=O)C1(C2CC2)CC=CCC1C(N)=O	Diels-Alder reaction with 1,3-butadiene	-154	-85	14.9
CS(=O)C(=CC(N)=O)C1CC1 + [H][H] (hydrogen) ⇌ CS(=O)C(CC(N)=O)C1CC1	hydrogenation of the C=C bond	-127	-87	15.2
N#CC1CCC(=O)C(CN)C1 + CN (methylamine) ⇌ CN=C1CCC(C#N)CC1CN + O (water)	imine formation with methylamine	1	6	-1.0
N#CC1CCC(=O)C(CN)C1 + C (methane) ⇌ CC1CC(C#N)CCC1=O + CN (methylamine)	exchange of groups with methane	25	15	-2.6